Computed geometry of CC(C)(C)[C@H]1C[C@H](c2ccccc2)CC[C@@H]1F, C16H23F (isolated molecules, Å, at the energy minimum)

40
CC(C)(C)[C@H]1C[C@H](c2ccccc2)CC[C@@H]1F
C -1.204 2.205 1.700
C -0.115 1.210 2.112
C -0.707 0.339 3.225
C 1.071 1.995 2.671
C 0.297 0.322 0.900
C 0.432 1.112 -0.416
C 0.764 0.250 -1.639
C -0.375 -0.649 -2.102
C -0.143 -1.604 -3.097
C -1.164 -2.414 -3.577
C -2.455 -2.286 -3.075
C -2.707 -1.334 -2.097
C -1.679 -0.526 -1.619
C 2.052 -0.529 -1.353
C 1.915 -1.348 -0.078
C 1.600 -0.442 1.091
F 1.554 -1.234 2.242
H -1.597 2.698 2.590
H -2.037 1.700 1.207
H -0.828 2.980 1.033
H -1.582 -0.204 2.860
H 0.009 -0.384 3.601
H -1.029 0.972 4.054
H 0.724 2.676 3.450
H 1.815 1.336 3.118
H 1.559 2.597 1.902
H -0.491 -0.427 0.771
H -0.475 1.679 -0.609
H 1.232 1.851 -0.303
H 0.968 0.936 -2.467
H 0.848 -1.715 -3.515
H -0.951 -3.144 -4.346
H -3.250 -2.917 -3.444
H -3.706 -1.215 -1.700
H -1.912 0.207 -0.860
H 2.868 0.190 -1.235
H 2.324 -1.172 -2.188
H 1.113 -2.082 -0.182
H 2.836 -1.891 0.137
H 2.424 0.261 1.240

Rotational constants (GHz): 0.788, 0.307, 0.269